Calculated positions (Å), relaxed molecules. Atoms in the order of the SMILES, hydrogens last

# C[Si](C)(C)c1cc(CF)[nH]n1

Positions:
C1 -1.152 -2.225 -1.473
Si2 -0.128 -0.675 -1.390
C3 1.639 -1.007 -1.901
C4 -0.842 0.661 -2.483
C5 -0.127 -0.059 0.375
C6 0.512 1.080 0.934
C7 0.184 1.065 2.270
C8 0.528 1.975 3.400
F9 -0.032 1.481 4.569
N10 -0.598 -0.020 2.453
N11 -0.802 -0.720 1.324
H12 -0.743 -2.994 -0.818
H13 -1.181 -2.619 -2.490
H14 -2.174 -2.029 -1.152
H15 1.693 -1.331 -2.941
H16 2.081 -1.787 -1.281
H17 2.252 -0.111 -1.798
H18 -1.877 0.873 -2.214
H19 -0.276 1.589 -2.387
H20 -0.819 0.365 -3.533
H21 1.124 1.806 0.427
H22 1.605 2.034 3.547
H23 0.130 2.975 3.240
H24 -1.002 -0.325 3.320

# C=C(CO/C=C\O)C(=O)OC

C5=C6 Z: O4 and O7 on the same side

Positions:
C1 -0.417 1.121 2.706
C2 -0.171 0.512 1.545
C3 0.953 0.915 0.644
O4 0.390 1.434 -0.560
C5 1.312 1.581 -1.578
C6 1.336 0.668 -2.549
O7 0.544 -0.429 -2.559
C8 -1.061 -0.619 1.151
O9 -2.033 -0.977 1.764
O10 -0.639 -1.230 0.026
C11 -1.437 -2.355 -0.372
H12 -1.234 0.794 3.331
H13 0.195 1.947 3.038
H14 1.587 0.058 0.406
H15 1.564 1.677 1.134
H16 1.950 2.452 -1.564
H17 1.988 0.750 -3.405
H18 0.041 -0.420 -1.731
H19 -1.426 -3.113 0.406
H20 -0.978 -2.727 -1.281
H21 -2.461 -2.042 -0.553

# CCC(=C=O)[N+](=O)[O-]

Positions:
C1 -0.029 -0.231 1.677
C2 -0.518 0.596 0.494
C3 0.132 0.218 -0.800
C4 1.065 0.933 -1.428
O5 1.861 1.600 -1.922
N6 -0.199 -0.996 -1.478
O7 0.409 -1.244 -2.518
O8 -1.066 -1.700 -0.981
H9 1.036 -0.079 1.840
H10 -0.559 0.057 2.582
H11 -0.205 -1.289 1.502
H12 -1.595 0.477 0.366
H13 -0.333 1.657 0.667

# C[C@H]1C(=O)N[C@H]1Cc1ccccc1

Positions:
C1 -1.017 3.259 0.524
C2 0.018 2.413 1.234
C3 -0.489 1.594 2.432
O4 -1.021 1.847 3.482
N5 -0.105 0.421 1.842
C6 0.441 1.038 0.631
C7 -0.211 0.575 -0.662
C8 0.096 -0.874 -0.927
C9 -0.788 -1.873 -0.521
C10 -0.481 -3.216 -0.715
C11 0.719 -3.577 -1.316
C12 1.608 -2.588 -1.725
C13 1.298 -1.248 -1.530
H14 -0.620 3.682 -0.398
H15 -1.319 4.081 1.172
H16 -1.910 2.685 0.285
H17 0.883 3.011 1.517
H18 -0.082 -0.526 2.184
H19 1.525 0.922 0.557
H20 -1.289 0.718 -0.595
H21 0.160 1.194 -1.482
H22 -1.726 -1.596 -0.058
H23 -1.179 -3.978 -0.400
H24 0.958 -4.620 -1.472
H25 2.540 -2.861 -2.200
H26 1.991 -0.483 -1.855

# C=C[C@H](F)O/C=C/CO

C3 [C@H]: H13, F4, O5 anticlockwise seen from C2
C6=C7 E: O5 and C8 on opposite sides

Positions:
C1 1.098 1.115 3.215
C2 0.109 1.399 2.373
C3 0.134 0.959 0.953
F4 0.220 2.071 0.132
O5 -1.048 0.286 0.679
C6 -1.108 -0.412 -0.494
C7 -0.248 -0.378 -1.512
C8 -0.453 -1.256 -2.703
O9 0.598 -2.202 -2.862
H10 1.075 1.447 4.242
H11 1.958 0.542 2.894
H12 -0.758 1.972 2.673
H13 0.997 0.331 0.722
H14 -1.993 -1.033 -0.511
H15 0.612 0.275 -1.512
H16 -0.448 -0.671 -3.621
H17 -1.422 -1.759 -2.632
H18 0.675 -2.687 -2.038

# C=C(C)/C=C/C=C/C=C/[Si](C)(C)C

C4=C5 E: C2 and C6 on opposite sides
C6=C7 E: C5 and C8 on opposite sides
C8=C9 E: C7 and Si10 on opposite sides

Positions:
C1 -0.741 3.384 5.339
C2 -1.152 3.126 4.086
C3 -2.311 3.858 3.478
C4 -0.466 2.116 3.294
C5 -0.785 1.772 2.029
C6 -0.079 0.760 1.282
C7 -0.387 0.408 0.017
C8 0.319 -0.617 -0.723
C9 0.022 -0.991 -1.984
Si10 0.915 -2.325 -2.923
C11 -0.298 -3.674 -3.372
C12 1.633 -1.605 -4.491
C13 2.281 -3.024 -1.858
H14 -1.233 4.126 5.951
H15 0.095 2.850 5.772
H16 -2.724 4.576 4.181
H17 -2.007 4.391 2.577
H18 -3.101 3.163 3.191
H19 0.365 1.609 3.775
H20 -1.609 2.266 1.527
H21 0.745 0.259 1.782
H22 -1.210 0.905 -0.488
H23 1.137 -1.101 -0.196
H24 -0.809 -0.470 -2.460
H25 0.188 -4.461 -3.954
H26 -0.726 -4.130 -2.479
H27 -1.120 -3.278 -3.971
H28 0.855 -1.158 -5.110
H29 2.367 -0.829 -4.268
H30 2.128 -2.376 -5.084
H31 2.998 -2.255 -1.571
H32 1.886 -3.476 -0.948
H33 2.825 -3.797 -2.403

# CN(C)CC[C@H](Br)[N+](=O)[O-]

C6 [C@H]: H21, Br7, N8 anticlockwise seen from C5

Positions:
C1 -0.988 1.545 -0.970
N2 -0.937 0.223 -0.370
C3 -2.115 -0.540 -0.748
C4 0.270 -0.491 -0.755
C5 1.520 0.072 -0.087
C6 1.351 0.162 1.410
Br7 2.940 0.850 2.263
N8 1.086 -1.193 2.014
O9 1.708 -2.143 1.567
O10 0.259 -1.238 2.908
H11 -0.146 2.151 -0.640
H12 -0.971 1.500 -2.070
H13 -1.903 2.047 -0.660
H14 -2.171 -0.708 -1.834
H15 -3.009 -0.004 -0.438
H16 -2.101 -1.506 -0.247
H17 0.417 -0.482 -1.847
H18 0.151 -1.534 -0.460
H19 2.375 -0.560 -0.315
H20 1.745 1.075 -0.444
H21 0.518 0.777 1.720

# COCC(=O)/N=C\c1ccc(C#N)cc1

N6=C7 Z: C4 and C8 on the same side

Positions:
C1 -0.749 0.089 3.493
O2 0.153 0.085 2.402
C3 0.559 -1.206 2.051
C4 -0.402 -1.980 1.147
O5 -0.148 -3.110 0.803
N6 -1.596 -1.337 0.840
C7 -1.731 -0.431 -0.041
C8 -0.715 0.088 -0.977
C9 -0.860 1.404 -1.423
C10 0.082 1.972 -2.264
C11 1.170 1.208 -2.688
C12 2.149 1.788 -3.562
N13 2.941 2.258 -4.265
C14 1.307 -0.118 -2.275
C15 0.368 -0.677 -1.423
H16 -1.004 1.126 3.691
H17 -1.659 -0.469 3.259
H18 -0.280 -0.343 4.381
H19 0.756 -1.831 2.926
H20 1.489 -1.118 1.487
H21 -2.708 0.044 -0.106
H22 -1.709 1.987 -1.094
H23 -0.019 2.994 -2.599
H24 2.142 -0.706 -2.630
H25 0.463 -1.712 -1.129